# Electron affinities of radicals (calculated, isolated molecules, 298.15 K, ±0.6 kcal/mol)

| radical | anion | electron affinity (kcal/mol) |
| --- | --- | --- |
| [CH2]C(=O)c1ccc2c(CC)c[nH]c2c1 | [CH2-]C(=O)c1ccc2c(CC)c[nH]c2c1 | 45.5 |
| CCC1=C[N]c2cc(C(C)C)ccc21 | CCc1c[n-]c2cc(C(C)C)ccc12 | 53.0 |
| CCC1=C[N]c2cc(C(N)=O)ccc21 | CCc1c[n-]c2cc(C(N)=O)ccc12 | 62.4 |
| CCC1=C[N]c2cc(C(C)=O)ccc21 | CCc1c[n-]c2cc(C(C)=O)ccc12 | 63.6 |
| CCC1=C[N]c2cc(C(F)(F)F)ccc21 | CCc1c[n-]c2cc(C(F)(F)F)ccc12 | 64.5 |
| CCc1c[nH]c2cc(C([NH])=O)ccc12 | CCc1c[nH]c2cc(C([NH-])=O)ccc12 | 67.5 |